# Bonds broken and formed, computed (isolated molecules, 298.15 K, bond dissociation enthalpies in kJ/mol, ±3 kJ/mol)

Cc1ccc(CC(=O)CCO)cc1 + BrBr (bromine) → Cc1ccc(CBr)cc1 + O=C(Br)CCO
Broken: C-C in Cc1ccc(CC(=O)CCO)cc1 305, Br-Br in BrBr (bromine) 192
Formed: C-Br in Cc1ccc(CBr)cc1 245, C-Br in O=C(Br)CCO 291
ΔH = 497 - 536 = -39 kJ/mol

FC(CC1CO1)Oc1ccccc1 + Cl (hydrogen chloride) → Clc1ccccc1 (chlorobenzene) + OC(F)CC1CO1
Broken: C-O in FC(CC1CO1)Oc1ccccc1 418, Cl-H in Cl (hydrogen chloride) 431
Formed: C-Cl in Clc1ccccc1 (chlorobenzene) 405, O-H in OC(F)CC1CO1 446
ΔH = 849 - 851 = -2 kJ/mol

COC(=O)Cc1cccc(P(=O)(O)O)c1 + OO (hydrogen peroxide) → O=C(O)Cc1cccc(P(=O)(O)O)c1 + COO (methyl hydroperoxide)
Broken: C-O in COC(=O)Cc1cccc(P(=O)(O)O)c1 419, O-O in OO (hydrogen peroxide) 210
Formed: C-O in O=C(O)Cc1cccc(P(=O)(O)O)c1 456, O-O in COO (methyl hydroperoxide) 184
ΔH = 629 - 640 = -11 kJ/mol